**Proton affinities, computed (gas phase, 298.15 K, ±0.5 kcal/mol)**

CC(C=O)CCC=O

| ion formed | atom | proton affinity (kcal/mol) |
| --- | --- | --- |
| CC(C=[OH+])CCC=O | O | 206.2 |

CC(C=O)CCCO

| ion formed | atom | proton affinity (kcal/mol) |
| --- | --- | --- |
| CC(C=[OH+])CCCO | O | 209.9 |
| CC(C=O)CCC[OH2+] | O | 209.6 |

CC(C=O)CCN(C)C

| ion formed | atom | proton affinity (kcal/mol) |
| --- | --- | --- |
| CC(C=O)CC[NH+](C)C | N | 237.9 |

CC(C=O)CC[N+](=O)[O-]

| ion formed | atom | proton affinity (kcal/mol) |
| --- | --- | --- |
| CC(C=[OH+])CC[N+](=O)[O-] | O | 197.2 |

CC(CCBr)C(=O)O

| ion formed | atom | proton affinity (kcal/mol) |
| --- | --- | --- |
| CC(CCBr)C(O)=[OH+] | O | 197.2 |

CC(CCBr)C(N)=O

| ion formed | atom | proton affinity (kcal/mol) |
| --- | --- | --- |
| CC(CCBr)C(N)=[OH+] | O | 212.9 |

CC(CCBr)N(C)C

| ion formed | atom | proton affinity (kcal/mol) |
| --- | --- | --- |
| CC(CCBr)[NH+](C)C | N | 233.0 |